**Conformers of CC(=O)N[C@H](O)/C=C\[C@H]1CO1, computed (isolated molecules, atoms numbered as in the SMILES, hydrogens last, ±0.4 kJ/mol)**

conformer: shape, relative energy (kJ/mol)
1: C1-C2-N4-C5 179°; C2-N4-C5-O6 -61°; N4-C5-O6-H17 63°; N4-C5-C7-C8 58°; C7-C8-C9-C10 -168°; hydrogen bond O6-H···O3 2.15 Å, 0.0
2: C1-C2-N4-C5 177°; C2-N4-C5-O6 55°; N4-C5-O6-H17 -55°; N4-C5-C7-C8 -65°; C7-C8-C9-C10 -75°; hydrogen bond N4-H···O11 2.29 Å; hydrogen bond O6-H···O3 1.99 Å, 2.5
3: C1-C2-N4-C5 -175°; C2-N4-C5-O6 -62°; N4-C5-O6-H17 61°; N4-C5-C7-C8 -80°; C7-C8-C9-C10 -64°; hydrogen bond O6-H···O3 2.09 Å, 3.4
4: C1-C2-N4-C5 175°; C2-N4-C5-O6 56°; N4-C5-O6-H17 -55°; N4-C5-C7-C8 -65°; C7-C8-C9-C10 -75°; hydrogen bond N4-H···O11 2.29 Å; hydrogen bond O6-H···O3 2.01 Å, 3.8
5: C1-C2-N4-C5 -178°; C2-N4-C5-O6 52°; N4-C5-O6-H17 -58°; N4-C5-C7-C8 -134°; C7-C8-C9-C10 -49°; hydrogen bond O6-H···O3 2.05 Å, 6.2